**Conformers of N#CC/C=C/C=C\C=C/Cc1ccccc1, computed (gas phase, atoms numbered as in the SMILES, hydrogens last, machine-learned potential, ±0.4 kJ/mol)**

{"conformer": "1", "shape": "C2-C3-C4-C5 -1°; C4-C5-C6-C7 179°; C6-C7-C8-C9 -178°; C8-C9-C10-C11 -113°; C9-C10-C11-C12 57°", "relative_energy_kj_per_mol": 0.0}
{"conformer": "2", "shape": "C2-C3-C4-C5 1°; C4-C5-C6-C7 -179°; C6-C7-C8-C9 178°; C8-C9-C10-C11 117°; C9-C10-C11-C12 123°", "relative_energy_kj_per_mol": 0.1}
{"conformer": "3", "shape": "C2-C3-C4-C5 -124°; C4-C5-C6-C7 180°; C6-C7-C8-C9 -178°; C8-C9-C10-C11 114°; C9-C10-C11-C12 120°", "relative_energy_kj_per_mol": 3.8}
{"conformer": "4", "shape": "C2-C3-C4-C5 -123°; C4-C5-C6-C7 180°; C6-C7-C8-C9 -179°; C8-C9-C10-C11 -117°; C9-C10-C11-C12 74°", "relative_energy_kj_per_mol": 4.3}
{"conformer": "5", "shape": "C2-C3-C4-C5 124°; C4-C5-C6-C7 -178°; C6-C7-C8-C9 180°; C8-C9-C10-C11 -74°; C9-C10-C11-C12 165°", "relative_energy_kj_per_mol": 8.7}